## Bonds broken and formed, computed (gas phase, 298.15 K, bond dissociation enthalpies in kJ/mol, machine-learned potential, ±2 kJ/mol)

C1=CCC(c2cccs2)CC1 + CCl → C + Clc1ccc(C2CC=CCC2)s1
Broken: H-C in C1=CCC(c2cccs2)CC1 491.5, C-Cl in CCl 349.7
Formed: H-C in C 438.0, C-Cl in Clc1ccc(C2CC=CCC2)s1 409.4
ΔH = 841.2 - 847.4 = -6.2 kJ/mol